Calculated reaction enthalpies from bond strengths (gas phase, 298.15 K, bond dissociation enthalpies in kcal/mol, ±0.4 kcal/mol)

CN=CCO + C -> CCC=NC + O: ΔH -7.3 kcal/mol
  broken: C-O in CN=CCO 85.0, C-H in C 104.7
  formed: C-C in CCC=NC 78.4, O-H in O 118.6

OCc1cnn[nH]1 + F -> FCc1cnn[nH]1 + O: ΔH 1.6 kcal/mol
  broken: C-O in OCc1cnn[nH]1 81.8, F-H in F 136.3
  formed: C-F in FCc1cnn[nH]1 97.9, O-H in O 118.6